Calculated bond dissociation enthalpies (gas phase, 298.15 K, machine-learned potential, ±2 kJ/mol):

**c1n[nH]c2c1CNCS2**

| bond | radicals formed | bond dissociation enthalpy (kJ/mol) |
| --- | --- | --- |
| C-H | [c]1n[nH]c2c1CNCS2 + [H] | 487.8 |
| N-H | c1n[nH]c2c1C[N]CS2 + [H] | 407.8 |
| N-H | C1=N[N]C2=C1CNCS2 + [H] | 405.3 |
| C-H | [CH]1NCc2cn[nH]c2S1 + [H] | 387.9 |
| C-H | [CH]1NCSc2[nH]ncc21 + [H] | 351.9 |

**c1n[nH]c2c1CSCN2**

| bond | radicals formed | bond dissociation enthalpy (kJ/mol) |
| --- | --- | --- |
| C-H | [c]1n[nH]c2c1CSCN2 + [H] | 487.5 |
| N-H | C1=N[N]C2=C1CSCN2 + [H] | 371.8 |
| C-H | [CH]1Nc2[nH]ncc2CS1 + [H] | 367.4 |
| C-H | [CH]1SCNc2[nH]ncc21 + [H] | 352.1 |
| N-H | c1n[nH]c2c1CSC[N]2 + [H] | 329.6 |

**c1n[nH]c2c1OCC2**

| bond | radicals formed | bond dissociation enthalpy (kJ/mol) |
| --- | --- | --- |
| C-H | [c]1n[nH]c2c1OCC2 + [H] | 494.5 |
| C-H | [CH]1Cc2[nH]ncc2O1 + [H] | 394.4 |
| N-H | C1=N[N]C2=C1OCC2 + [H] | 387.1 |
| C-H | [CH]1COc2cn[nH]c21 + [H] | 348.6 |

**c1n[nH]cc1OC1CCCC2CNCNC21**

| bond | radicals formed | bond dissociation enthalpy (kJ/mol) |
| --- | --- | --- |
| C-H | [c]1[nH]ncc1OC1CCCC2CNCNC21 + [H] | 493.2 |
| C-H | [c]1n[nH]cc1OC1CCCC2CNCNC21 + [H] | 486.9 |
| C-O | [c]1cn[nH]c1 + [O]C1CCCC2CNCNC12 | 430.6 |
| C-H | c1n[nH]cc1OC1CCC[C]2CNCNC21 + [H] | 413.8 |
| C-H | [CH]1CCC2CNCNC2C1Oc1cn[nH]c1 + [H] | 407.0 |
| C-H | [CH]1CCC(Oc2cn[nH]c2)C2NCNCC12 + [H] | 406.9 |
| C-H | c1n[nH]cc1O[C]1CCCC2CNCNC12 + [H] | 404.4 |
| C-H | [CH]1CC2CNCNC2C(Oc2cn[nH]c2)C1 + [H] | 404.2 |
| N-H | c1n[nH]cc1OC1CCCC2CNC[N]C21 + [H] | 403.1 |
| N-H | c1n[nH]cc1OC1CCCC2C[N]CNC21 + [H] | 402.3 |
| N-H | C1=N[N]C=C1OC1CCCC2CNCNC21 + [H] | 393.5 |
| C-H | c1n[nH]cc1OC1CCCC2CNCN[C]21 + [H] | 387.9 |
| C-H | [CH]1NCNC2C1CCCC2Oc1cn[nH]c1 + [H] | 387.6 |
| C-H | [CH]1NCC2CCCC(Oc3cn[nH]c3)C2N1 + [H] | 376.9 |
| C-O | [O]c1cn[nH]c1 + [CH]1CCCC2CNCNC12 | 261.5 |

**c1nc(CCC2CCCC3CCNCC3C2)ns1**

| bond | radicals formed | bond dissociation enthalpy (kJ/mol) |
| --- | --- | --- |
| C-H | [c]1nc(CCC2CCCC3CCNCC3C2)ns1 + [H] | 468.6 |
| C-C | [c]1ncsn1 + [CH2]CC1CCCC2CCNCC2C1 | 449.1 |
| C-H | [CH]1CNCC2CC(CCc3ncsn3)CCCC12 + [H] | 418.5 |
| C-H | [CH](Cc1ncsn1)C1CCCC2CCNCC2C1 + [H] | 416.3 |
| C-H | [CH]1CC(CCc2ncsn2)CC2CNCCC2C1 + [H] | 408.2 |
| C-H | [CH]1CCC(CCc2ncsn2)CC2CNCCC12 + [H] | 407.6 |
| C-H | [CH]1CCC2CCNCC2CC1CCc1ncsn1 + [H] | 405.1 |
| C-H | c1nc(CCC2CCC[C]3CCNCC3C2)ns1 + [H] | 400.4 |
| C-H | [CH]1C(CCc2ncsn2)CCCC2CCNCC12 + [H] | 399.4 |
| N-H | c1nc(CCC2CCCC3CC[N]CC3C2)ns1 + [H] | 398.4 |
| C-H | c1nc(CCC2CCCC3CCNC[C]3C2)ns1 + [H] | 397.6 |
| C-H | [CH]1CC2CCCC(CCc3ncsn3)CC2CN1 + [H] | 387.0 |
| C-H | [CH]1NCCC2CCCC(CCc3ncsn3)CC12 + [H] | 385.5 |
| C-H | c1nc(CC[C]2CCCC3CCNCC3C2)ns1 + [H] | 383.2 |
| C-H | [CH](CC1CCCC2CCNCC2C1)c1ncsn1 + [H] | 369.6 |
| C-C | [CH2]Cc1ncsn1 + [CH]1CCCC2CCNCC2C1 | 358.8 |
| C-C | [CH2]c1ncsn1 + [CH2]C1CCCC2CCNCC2C1 | 335.6 |

**c1nc(CCC2CCCNCC2)c[nH]1**

| bond | radicals formed | bond dissociation enthalpy (kJ/mol) |
| --- | --- | --- |
| C-H | [c]1[nH]cnc1CCC1CCCNCC1 + [H] | 501.5 |
| C-H | [c]1nc(CCC2CCCNCC2)c[nH]1 + [H] | 487.2 |
| C-C | [c]1c[nH]cn1 + [CH2]CC1CCCNCC1 | 451.3 |
| C-H | [CH](Cc1c[nH]cn1)C1CCCNCC1 + [H] | 416.3 |
| C-H | [CH]1CNCCCC1CCc1c[nH]cn1 + [H] | 400.3 |
| C-H | [CH]1CNCCC(CCc2c[nH]cn2)C1 + [H] | 400.0 |
| C-H | [CH]1CCNCCC1CCc1c[nH]cn1 + [H] | 398.9 |
| N-H | c1nc(CCC2CCC[N]CC2)c[nH]1 + [H] | 391.9 |
| C-H | c1nc(CC[C]2CCCNCC2)c[nH]1 + [H] | 387.5 |
| N-H | C1=NC(CCC2CCCNCC2)=C[N]1 + [H] | 387.1 |
| C-H | [CH]1CC(CCc2c[nH]cn2)CCCN1 + [H] | 380.9 |
| C-H | [CH]1CCC(CCc2c[nH]cn2)CCN1 + [H] | 370.3 |
| C-H | [CH](CC1CCCNCC1)c1c[nH]cn1 + [H] | 368.3 |
| C-C | [CH2]Cc1c[nH]cn1 + [CH]1CCCNCC1 | 356.8 |
| C-C | [CH2]c1c[nH]cn1 + [CH2]C1CCCNCC1 | 325.9 |

**c1nc(CCCc2nnns2)co1**

| bond | radicals formed | bond dissociation enthalpy (kJ/mol) |
| --- | --- | --- |
| C-H | [c]1ocnc1CCCc1nnns1 + [H] | 509.5 |
| C-H | [c]1nc(CCCc2nnns2)co1 + [H] | 496.9 |
| C-C | [c]1cocn1 + [CH2]CCc1nnns1 | 472.0 |
| C-C | [CH2]CCc1cocn1 + [c]1nnns1 | 462.4 |
| C-H | [CH](Cc1cocn1)Cc1nnns1 + [H] | 421.0 |
| C-H | [CH](CCc1cocn1)c1nnns1 + [H] | 375.9 |
| C-H | [CH](CCc1nnns1)c1cocn1 + [H] | 373.6 |
| C-C | [CH2]Cc1cocn1 + [CH2]c1nnns1 | 345.3 |
| C-C | [CH2]c1cocn1 + [CH2]Cc1nnns1 | 339.5 |

**c1nc(CSc2nnn[nH]2)ns1**

| bond | radicals formed | bond dissociation enthalpy (kJ/mol) |
| --- | --- | --- |
| C-H | [c]1nc(CSc2nnn[nH]2)ns1 + [H] | 478.9 |
| C-C | [c]1ncsn1 + [CH2]Sc1nnn[nH]1 | 432.4 |
| N-H | c1nc(CSC2=NN=N[N]2)ns1 + [H] | 427.7 |
| C-S | [S]Cc1ncsn1 + [c]1nnn[nH]1 | 414.2 |
| C-H | [CH](Sc1nnn[nH]1)c1ncsn1 + [H] | 376.1 |
| C-S | [CH2]c1ncsn1 + [S]c1nnn[nH]1 | 266.4 |